## Conformers (calculated, gas phase, atoms numbered as in the SMILES, hydrogens last, from a machine-learned potential, ±0.4 kJ/mol)

### CN[C@@]12CCOC[C@@]1(B(O)O)CC[C@@H](S(=O)(=O)C1CNNC1)[C@@H]2S

conformer: shape | ΔE (kJ/mol)
1: C1-N2-C3-C4 53°; C7-C8-B9-O10 -31°; C8-B9-O10-H35 -1°; C8-B9-O11-H36 -178°; C13-C14-S15-O16 -56°; hydrogen bond O10-H···O6 1.89 Å | 0.0
2: C1-N2-C3-C4 52°; C7-C8-B9-O10 -30°; C8-B9-O10-H35 -2°; C8-B9-O11-H36 -179°; C13-C14-S15-O16 173°; hydrogen bond O10-H···O6 1.90 Å | 9.4
3: C1-N2-C3-C4 53°; C7-C8-B9-O10 -35°; C8-B9-O10-H35 2°; C8-B9-O11-H36 -178°; C13-C14-S15-O16 177°; hydrogen bond O10-H···O6 1.89 Å | 29.7
4: C1-N2-C3-C4 52°; C7-C8-B9-O10 134°; C8-B9-O10-H35 -179°; C8-B9-O11-H36 178°; C13-C14-S15-O16 72° | 38.9
5: C1-N2-C3-C4 51°; C7-C8-B9-O10 136°; C8-B9-O10-H35 -179°; C8-B9-O11-H36 179°; C13-C14-S15-O16 41° | 57.4

### CN[C@@]12CCOC[C@@]1(B(O)O)CC[C@H](S(=O)(=O)C1CNNC1)[C@@H]2S

1: C1-N2-C3-C4 69°; C7-C8-B9-O10 123°; C8-B9-O10-H35 -171°; C8-B9-O11-H36 6°; C13-C14-S15-O16 -174°; N2 on C3 axial; C23 on C3 equatorial; B9 on C8 axial; C12 on C8 equatorial; N2 on C3 axial; C4 on C3 equatorial; C7 on C8 equatorial; B9 on C8 axial; S15 on C14 equatorial; S24 on C23 axial; hydrogen bond O11-H···O6 1.87 Å | 0.0
2: C1-N2-C3-C4 50°; C7-C8-B9-O10 -60°; C8-B9-O10-H35 174°; C8-B9-O11-H36 -176°; C13-C14-S15-O16 -39°; N2 on C3 axial; C23 on C3 equatorial; B9 on C8 axial; C12 on C8 equatorial; N2 on C3 axial; C4 on C3 equatorial; C7 on C8 equatorial; B9 on C8 axial; S15 on C14 equatorial; S24 on C23 axial | 2.8
3: C1-N2-C3-C4 46°; C7-C8-B9-O10 -59°; C8-B9-O10-H35 176°; C8-B9-O11-H36 -174°; C13-C14-S15-O16 75°; N2 on C3 axial; C23 on C3 equatorial; B9 on C8 axial; C12 on C8 equatorial; N2 on C3 axial; C4 on C3 equatorial; C7 on C8 equatorial; B9 on C8 axial; S15 on C14 equatorial; S24 on C23 axial | 7.7
4: C1-N2-C3-C4 69°; C7-C8-B9-O10 115°; C8-B9-O10-H35 -171°; C8-B9-O11-H36 176°; C13-C14-S15-O16 -177°; N2 on C3 axial; C23 on C3 equatorial; B9 on C8 axial; C12 on C8 equatorial; N2 on C3 axial; C4 on C3 equatorial; C7 on C8 equatorial; B9 on C8 axial; S15 on C14 equatorial; S24 on C23 axial | 11.1
5: C1-N2-C3-C4 67°; C7-C8-B9-O10 112°; C8-B9-O10-H35 -174°; C8-B9-O11-H36 175°; C13-C14-S15-O16 -176°; hydrogen bond N2-H···O6 2.03 Å | 17.6

### CN[C@@]12CCOC[C@]1(B(O)O)CC[C@@H](S(=O)(=O)C1CNNC1)[C@H]2S

1: C1-N2-C3-C4 63°; C7-C8-B9-O10 75°; C8-B9-O10-H35 19°; C8-B9-O11-H36 175°; C13-C14-S15-O16 -51°; N2 on C3 axial; C23 on C3 equatorial; B9 on C8 equatorial; C12 on C8 axial; N2 on C3 equatorial; C4 on C3 axial; C7 on C8 equatorial; B9 on C8 axial; S15 on C14 equatorial; S24 on C23 axial; hydrogen bond O10-H···N2 1.91 Å | 0.0
2: C1-N2-C3-C4 69°; C7-C8-B9-O10 60°; C8-B9-O10-H35 -178°; C8-B9-O11-H36 176°; C13-C14-S15-O16 -179°; N2 on C3 axial; C23 on C3 equatorial; B9 on C8 equatorial; C12 on C8 axial; N2 on C3 equatorial; C4 on C3 axial; C7 on C8 equatorial; B9 on C8 axial; S15 on C14 equatorial; S24 on C23 axial; hydrogen bond N2-H···O10 2.04 Å | 3.5
3: C1-N2-C3-C4 46°; C7-C8-B9-O10 60°; C8-B9-O10-H35 7°; C8-B9-O11-H36 -8°; C13-C14-S15-O16 157°; N2 on C3 axial; C23 on C3 equatorial; B9 on C8 equatorial; C12 on C8 axial; N2 on C3 equatorial; C4 on C3 axial; C7 on C8 equatorial; B9 on C8 axial; S15 on C14 equatorial; S24 on C23 axial; hydrogen bond O10-H···N2 2.12 Å | 12.1
4: C1-N2-C3-C4 69°; C7-C8-B9-O10 60°; C8-B9-O10-H35 -178°; C8-B9-O11-H36 176°; C13-C14-S15-O16 178°; N2 on C3 axial; C23 on C3 equatorial; B9 on C8 equatorial; C12 on C8 axial; N2 on C3 equatorial; C4 on C3 axial; C7 on C8 equatorial; B9 on C8 axial; S15 on C14 equatorial; S24 on C23 axial; hydrogen bond N2-H···O10 2.04 Å | 18.0
5: C1-N2-C3-C4 70°; C7-C8-B9-O10 -106°; C8-B9-O10-H35 176°; C8-B9-O11-H36 -177°; C13-C14-S15-O16 -80°; hydrogen bond N2-H···O11 2.02 Å | 44.4

### CN[C@@]12CN[C@@H]([C@@H](O)C3CCCC3)C[C@@H]1C[C@H](OC)CN2

1: C1-N2-C3-C4 50°; N5-C6-C7-O8 -56°; C6-C7-O8-H31 39°; C6-C7-C9-C10 76°; C16-C17-O18-C19 64°; hydrogen bond O8-H···N5 2.15 Å | 0.0
2: C1-N2-C3-C4 51°; N5-C6-C7-O8 -179°; C6-C7-O8-H31 -69°; C6-C7-C9-C10 178°; C16-C17-O18-C19 66° | 7.0
3: C1-N2-C3-C4 176°; N5-C6-C7-O8 -178°; C6-C7-O8-H31 -177°; C6-C7-C9-C10 -154°; C16-C17-O18-C19 67° | 11.4
4: C1-N2-C3-C4 72°; N5-C6-C7-O8 -54°; C6-C7-O8-H31 29°; C6-C7-C9-C10 -74°; C16-C17-O18-C19 74°; hydrogen bond O8-H···N5 2.21 Å | 13.7
5: C1-N2-C3-C4 50°; N5-C6-C7-O8 -179°; C6-C7-O8-H31 71°; C6-C7-C9-C10 179°; C16-C17-O18-C19 -73° | 17.8

### CN[C@@]12CN[C@@H]([C@H](O)C3CCCC3)C[C@H]1C[C@@H](OC)CN2

1: C1-N2-C3-C4 73°; N5-C6-C7-O8 61°; C6-C7-O8-H31 63°; C6-C7-C9-C10 -176°; C16-C17-O18-C19 -72°; N2 on C3 axial; N21 on C3 equatorial; C7 on C6 equatorial; C16 on C15 equatorial; N2 on C3 axial; C4 on C3 equatorial; C14 on C15 equatorial; O18 on C17 equatorial | 0.0
2: C1-N2-C3-C4 73°; N5-C6-C7-O8 -54°; C6-C7-O8-H31 36°; C6-C7-C9-C10 -92°; C16-C17-O18-C19 -71°; N2 on C3 axial; N21 on C3 equatorial; C7 on C6 equatorial; C16 on C15 equatorial; N2 on C3 axial; C4 on C3 equatorial; C14 on C15 equatorial; O18 on C17 equatorial; hydrogen bond O8-H···N5 2.08 Å | 0.8
3: C1-N2-C3-C4 58°; N5-C6-C7-O8 56°; C6-C7-O8-H31 -33°; C6-C7-C9-C10 -58°; C16-C17-O18-C19 -69°; N2 on C3 axial; N21 on C3 equatorial; C7 on C6 equatorial; C16 on C15 equatorial; N2 on C3 axial; C4 on C3 equatorial; C14 on C15 equatorial; O18 on C17 equatorial; hydrogen bond O8-H···N5 2.19 Å | 5.6
4: C1-N2-C3-C4 55°; N5-C6-C7-O8 63°; C6-C7-O8-H31 -178°; C6-C7-C9-C10 79°; C16-C17-O18-C19 -167°; N2 on C3 axial; N21 on C3 equatorial; C7 on C6 equatorial; C16 on C15 equatorial; N2 on C3 axial; C4 on C3 equatorial; C14 on C15 equatorial; O18 on C17 equatorial | 13.1
5: C1-N2-C3-C4 58°; N5-C6-C7-O8 62°; C6-C7-O8-H31 80°; C6-C7-C9-C10 -175°; C16-C17-O18-C19 68°; N2 on C3 axial; N21 on C3 equatorial; C7 on C6 equatorial; C16 on C15 equatorial; N2 on C3 axial; C4 on C3 equatorial; C14 on C15 equatorial; O18 on C17 equatorial | 15.8

### CN[C@@]12CN[C@@H]([C@H](O)C3CCCC3)C[C@H]1C[C@H](OC)CN2

1: C1-N2-C3-C4 74°; N5-C6-C7-O8 -52°; C6-C7-O8-H31 33°; C6-C7-C9-C10 -176°; C16-C17-O18-C19 160°; N2 on C3 axial; N21 on C3 equatorial; C7 on C6 equatorial; C16 on C15 equatorial; N2 on C3 axial; C4 on C3 equatorial; C14 on C15 equatorial; O18 on C17 axial; hydrogen bond O8-H···N5 2.10 Å | 0.0
2: C1-N2-C3-C4 71°; N5-C6-C7-O8 61°; C6-C7-O8-H31 64°; C6-C7-C9-C10 -57°; C16-C17-O18-C19 71°; N2 on C3 axial; N21 on C3 equatorial; C7 on C6 equatorial; C16 on C15 equatorial; N2 on C3 axial; C4 on C3 equatorial; C14 on C15 equatorial; O18 on C17 axial | 12.5
3: C1-N2-C3-C4 74°; N5-C6-C7-O8 -159°; C6-C7-O8-H31 63°; C6-C7-C9-C10 -58°; C16-C17-O18-C19 67°; N2 on C3 axial; N21 on C3 equatorial; C7 on C6 equatorial; C16 on C15 equatorial; N2 on C3 axial; C4 on C3 equatorial; C14 on C15 equatorial; O18 on C17 axial | 18.4
4: C1-N2-C3-C4 75°; N5-C6-C7-O8 -167°; C6-C7-O8-H31 68°; C6-C7-C9-C10 -160°; C16-C17-O18-C19 164°; N2 on C3 axial; N21 on C3 equatorial; C7 on C6 equatorial; C16 on C15 equatorial; N2 on C3 axial; C4 on C3 equatorial; C14 on C15 equatorial; O18 on C17 axial | 20.7
5: C1-N2-C3-C4 52°; N5-C6-C7-O8 54°; C6-C7-O8-H31 -38°; C6-C7-C9-C10 -177°; C16-C17-O18-C19 69°; hydrogen bond O8-H···N5 2.18 Å | 30.4